Reaction enthalpies from bond strengths (calculated, isolated molecules, 298.15 K, bond dissociation enthalpies in kJ/mol, ±2 kJ/mol)

COCc1ccno1 + ClCl -> Cl + COCc1cc(Cl)no1: ΔH -110.4 kJ/mol
  broken: H-C in COCc1ccno1 488.1, Cl-Cl in ClCl 242.0
  formed: H-Cl in Cl 431.1, C-Cl in COCc1cc(Cl)no1 409.4